## Enthalpies of homolysis of C=CC1COC1=O (computed, gas phase, 298.15 K, machine-learned potential, ±0.4 kcal/mol)

bond: radicals formed | enthalpy of homolysis (kcal/mol)
C-H: [CH]=CC1COC1=O + [H] | 112.3
C-H: C=[C]C1COC1=O + [H] | 108.0
C-H: C=CC1[CH]OC1=O + [H] | 101.6
C-C: [CH]=C + O=C1[CH]CO1 | 100.0
C-H: C=C[C]1COC1=O + [H] | 84.2